## Calculated enthalpies of isomers of C6H9NO5S (gas phase, 298.15 K, machine-learned potential, ±0.01 eV)

isomer	ΔH relative to the lowest isomer listed (eV)
CC(=O)OCC(=O)/N=C/S(C)(=O)=O	0.000
CC(=O)OCC(=O)/N=C\S(C)(=O)=O	0.074